Conformers of O[C@H](c1nccc2sccc12)[C@]12N[C@@H]3CCO[C@H]3[C@@H]1CO2, calculated (gas phase, atoms numbered as in the SMILES, hydrogens last, from a machine-learned potential, ±0.1 kcal/mol)

{"conformer": "1", "shape": "H22-O1-C2-C3 19°; O1-C2-C3-N4 -30°; O1-C2-C12-N13 50°; hydrogen bond O1-H···N4 1.97 Å", "energy_above_the_lowest_kcal_per_mol": 0.00}
{"conformer": "2", "shape": "H22-O1-C2-C3 33°; O1-C2-C3-N4 -28°; O1-C2-C12-N13 45°; hydrogen bond O1-H···N4 2.00 Å", "energy_above_the_lowest_kcal_per_mol": 5.07}